# Conformers (computed, gas phase, atoms numbered as in the SMILES, hydrogens last, ±0.4 kJ/mol)

## CP(C)[SiH2]OCB(O)O

| conformer | shape | relative energy (kJ/mol) |
| --- | --- | --- |
| 1 | C1-P2-Si4-O5 -178°; P2-Si4-O5-C6 -65°; Si4-O5-C6-B7 174°; O5-C6-B7-O8 -1°; C6-B7-O8-H20 1°; hydrogen bond O8-H···O5 2.15 Å | 0.00 |
| 2 | C1-P2-Si4-O5 180°; P2-Si4-O5-C6 -178°; Si4-O5-C6-B7 176°; O5-C6-B7-O8 0°; C6-B7-O8-H20 -1°; hydrogen bond O8-H···O5 2.14 Å | 1.75 |
| 3 | C1-P2-Si4-O5 171°; P2-Si4-O5-C6 57°; Si4-O5-C6-B7 175°; O5-C6-B7-O8 -179°; C6-B7-O8-H20 -180°; hydrogen bond O9-H···O5 2.15 Å | 1.79 |
| 4 | C1-P2-Si4-O5 -54°; P2-Si4-O5-C6 -176°; Si4-O5-C6-B7 168°; O5-C6-B7-O8 177°; C6-B7-O8-H20 179° | 28.74 |
| 5 | C1-P2-Si4-O5 -179°; P2-Si4-O5-C6 -68°; Si4-O5-C6-B7 -87°; O5-C6-B7-O8 -177°; C6-B7-O8-H20 180° | 30.34 |

## CP(C)[SiH2]OCC(F)(F)F

| conformer | shape | relative energy (kJ/mol) |
| --- | --- | --- |
| 1 | C1-P2-Si4-O5 -48°; P2-Si4-O5-C6 140°; Si4-O5-C6-C7 -102°; O5-C6-C7-F8 -59° | 0.00 |
| 2 | C1-P2-Si4-O5 -51°; P2-Si4-O5-C6 -180°; Si4-O5-C6-C7 180°; O5-C6-C7-F8 -61° | 0.80 |
| 3 | C1-P2-Si4-O5 50°; P2-Si4-O5-C6 -146°; Si4-O5-C6-C7 -86°; O5-C6-C7-F8 -59° | 1.09 |
| 4 | C1-P2-Si4-O5 -179°; P2-Si4-O5-C6 -59°; Si4-O5-C6-C7 164°; O5-C6-C7-F8 180° | 1.91 |
| 5 | C1-P2-Si4-O5 66°; P2-Si4-O5-C6 146°; Si4-O5-C6-C7 84°; O5-C6-C7-F8 180° | 3.71 |

## CP(C)[SiH2]OCF

| conformer | shape | relative energy (kJ/mol) |
| --- | --- | --- |
| 1 | C1-P2-Si4-O5 49°; P2-Si4-O5-C6 102°; Si4-O5-C6-F7 -77° | 0.00 |
| 2 | C1-P2-Si4-O5 -83°; P2-Si4-O5-C6 87°; Si4-O5-C6-F7 -68° | 1.90 |
| 3 | C1-P2-Si4-O5 -178°; P2-Si4-O5-C6 54°; Si4-O5-C6-F7 67° | 3.65 |
| 4 | C1-P2-Si4-O5 70°; P2-Si4-O5-C6 158°; Si4-O5-C6-F7 64° | 4.57 |
| 5 | C1-P2-Si4-O5 51°; P2-Si4-O5-C6 -180°; Si4-O5-C6-F7 179° | 9.59 |

17
CP(C)[SiH2]OCF conformer 1, 0.00 kJ/mol
C 0.1340 2.0107 1.1587
P -0.3689 1.6138 -0.5768
C -1.8686 0.5830 -0.2638
Si 1.1388 0.0396 -1.0118
O 1.2965 -1.1525 0.1365
C 0.7631 -2.4097 0.0159
F -0.5976 -2.3786 0.2653
H 0.1743 1.1278 1.7957
H 1.1105 2.4932 1.1534
H -0.5850 2.7159 1.5739
H -2.6703 1.2382 0.0745
H -1.7001 -0.1927 0.4803
H -2.1871 0.1148 -1.1940
H 2.4578 0.6929 -1.0887
H 0.8097 -0.6287 -2.2914
H 1.2109 -3.0572 0.7646
H 0.8819 -2.8107 -0.9922

17
CP(C)[SiH2]OCF conformer 2, 1.90 kJ/mol
C -0.1666 -0.6112 -1.7420
P 0.8657 -1.1520 -0.3068
C -0.1924 -2.5436 0.3152
Si 0.1495 0.2986 1.2268
O 0.8925 1.7786 1.1750
C 0.4647 2.8104 0.3803
F 0.6772 2.5065 -0.9538
H -0.1030 -1.3732 -2.5183
H -1.2138 -0.4691 -1.4734
H 0.2277 0.3202 -2.1426
H -0.1417 -3.3593 -0.4050
H -1.2393 -2.2632 0.4429
H 0.1973 -2.9106 1.2636
H 0.4493 -0.2498 2.5611
H -1.3115 0.5300 1.0820
H 1.0511 3.6959 0.6078
H -0.6066 2.9918 0.4873

17
CP(C)[SiH2]OCF conformer 3, 3.65 kJ/mol
C 1.8606 0.5070 -1.4799
P 0.0727 0.4251 -1.0062
C -0.1201 2.0754 -0.1922
Si 0.3567 -0.8150 0.8298
O -1.1005 -1.1503 1.5417
C -2.1562 -1.7295 0.8745
F -1.8430 -3.0272 0.5279
H 1.9702 1.2342 -2.2833
H 2.1841 -0.4614 -1.8580
H 2.5086 0.8032 -0.6540
H 0.6782 2.2864 0.5194
H -1.0762 2.1145 0.3282
H -0.1249 2.8490 -0.9590
H 1.0738 -2.0489 0.4524
H 1.1146 -0.0915 1.8688
H -2.3879 -1.2053 -0.0542
H -3.0109 -1.7657 1.5442

17
CP(C)[SiH2]OCF conformer 4, 4.57 kJ/mol
C -0.3262 2.1813 0.0752
P -1.4010 0.6901 -0.1406
C -1.5522 0.6828 -1.9873
Si 0.2124 -0.8398 -0.0355
O 0.7495 -0.8718 1.5311
C 1.4047 -1.9485 2.0788
F 2.6095 -2.1509 1.4352
H -0.9182 3.0733 -0.1269
H 0.0174 2.2300 1.1072
H 0.5393 2.1742 -0.5882
H -2.1970 1.5088 -2.2849
H -2.0236 -0.2424 -2.3165
H -0.5911 0.7930 -2.4911
H -0.2978 -2.1843 -0.3904
H 1.3206 -0.4921 -0.9524
H 0.8318 -2.8706 1.9650
H 1.6218 -1.7329 3.1212

## CP(C)[SiH2]OCN

| conformer | shape | relative energy (kJ/mol) |
| --- | --- | --- |
| 1 | C1-P2-Si4-O5 50°; P2-Si4-O5-C6 -180°; Si4-O5-C6-N7 180°; O5-C6-N7-H18 60° | 0.00 |
| 2 | C1-P2-Si4-O5 -177°; P2-Si4-O5-C6 -65°; Si4-O5-C6-N7 169°; O5-C6-N7-H18 -61° | 0.95 |
| 3 | C1-P2-Si4-O5 -169°; P2-Si4-O5-C6 -175°; Si4-O5-C6-N7 -179°; O5-C6-N7-H18 -59° | 2.50 |
| 4 | C1-P2-Si4-O5 84°; P2-Si4-O5-C6 -60°; Si4-O5-C6-N7 -169°; O5-C6-N7-H18 -60° | 2.76 |

19
CP(C)[SiH2]OCN conformer 1, 0.00 kJ/mol
C -1.1486 -0.7898 -2.0575
P 0.2051 0.4650 -2.1923
C 1.6573 -0.5975 -1.7593
Si -0.0718 1.4383 -0.2110
O -0.1191 0.2832 0.9590
C -0.2984 0.5984 2.3454
N -0.3076 -0.5621 3.1692
H -2.1148 -0.2916 -2.1240
H -1.0989 -1.3524 -1.1259
H -1.0685 -1.4797 -2.8967
H 1.8467 -1.2807 -2.5865
H 2.5405 0.0268 -1.6310
H 1.4908 -1.1743 -0.8503
H 1.0461 2.3762 0.0482
H -1.3336 2.2160 -0.2043
H 0.5145 1.2515 2.6666
H -1.2464 1.1249 2.4672
H 0.5629 -1.0674 3.0839
H -1.0559 -1.1850 2.8995

19
CP(C)[SiH2]OCN conformer 2, 0.95 kJ/mol
C 0.3117 -2.8335 -0.6337
P -0.6456 -1.2544 -0.4868
C -1.2897 -1.4381 1.2381
Si 1.1119 0.0498 -0.0315
O 0.6673 1.6028 0.2488
C 0.0715 2.4279 -0.7627
N -0.4461 3.6425 -0.2318
H -0.3897 -3.6671 -0.6384
H 1.0173 -2.9802 0.1854
H 0.8543 -2.8462 -1.5776
H -2.0703 -2.1982 1.2453
H -1.7334 -0.4974 1.5614
H -0.5117 -1.7232 1.9469
H 1.7979 -0.4053 1.1956
H 2.0406 -0.0435 -1.1849
H 0.8320 2.6623 -1.5080
H -0.7393 1.8779 -1.2431
H -1.1636 3.4532 0.4535
H 0.2848 4.1706 0.2235

19
CP(C)[SiH2]OCN conformer 3, 2.50 kJ/mol
C -1.8362 -0.5839 2.4225
P -0.3172 0.3123 1.8559
C 0.8993 -1.0818 1.8767
Si -0.7812 0.2572 -0.3212
O 0.5731 0.7280 -1.1172
C 0.6139 0.9125 -2.5375
N 1.9024 1.3086 -2.9938
H -2.0046 -1.5173 1.8843
H -2.7077 0.0585 2.3026
H -1.7321 -0.8074 3.4836
H 0.5221 -1.9776 1.3823
H 1.8147 -0.7613 1.3818
H 1.1402 -1.3256 2.9109
H -1.1740 -1.1129 -0.7466
H -1.9176 1.1576 -0.6332
H -0.1102 1.6812 -2.8110
H 0.3401 -0.0243 -3.0256
H 2.1845 2.1710 -2.5495
H 2.5906 0.6054 -2.7650

19
CP(C)[SiH2]OCN conformer 4, 2.76 kJ/mol
C 0.3786 0.1090 2.0155
P 1.5666 0.1613 0.5947
C 2.4754 -1.4216 0.9170
Si 0.2370 -0.6909 -0.9928
O -0.7345 0.4202 -1.7059
C -1.6922 1.1883 -0.9707
N -2.5859 1.8982 -1.8208
H 0.9315 0.2799 2.9387
H -0.1447 -0.8450 2.0888
H -0.3541 0.9090 1.9161
H 1.8086 -2.2752 1.0514
H 3.1548 -1.6272 0.0915
H 3.0715 -1.3033 1.8210
H 1.0734 -1.2621 -2.0633
H -0.5899 -1.7609 -0.3724
H -1.1591 1.9069 -0.3460
H -2.2721 0.5203 -0.3294
H -2.0749 2.5352 -2.4156
H -3.0901 1.2577 -2.4179

## CP(C)[SiH2]OCc1ccc(C#N)cc1

| conformer | shape | relative energy (kJ/mol) |
| --- | --- | --- |
| 1 | C1-P2-Si4-O5 172°; P2-Si4-O5-C6 45°; Si4-O5-C6-C7 -92°; O5-C6-C7-C8 124° | 0.00 |
| 2 | C1-P2-Si4-O5 -45°; P2-Si4-O5-C6 -116°; Si4-O5-C6-C7 83°; O5-C6-C7-C8 73° | 3.61 |
| 3 | C1-P2-Si4-O5 -50°; P2-Si4-O5-C6 -180°; Si4-O5-C6-C7 -175°; O5-C6-C7-C8 -177° | 3.70 |
| 4 | C1-P2-Si4-O5 -52°; P2-Si4-O5-C6 -170°; Si4-O5-C6-C7 81°; O5-C6-C7-C8 -146° | 5.16 |